## Conformers, calculated (gas phase, atoms numbered as in the SMILES, hydrogens last, ±0.1 kcal/mol)

### CC(C)c1ccc2c(c1NN)CCCCC2

conformer: shape, energy above the lowest (kcal/mol)
1: C1-C2-C4-C5 -96°; C8-C9-N10-N11 -77°; C9-N10-N11-H27 89°, 0.00
2: C1-C2-C4-C5 -53°; C8-C9-N10-N11 -98°; C9-N10-N11-H27 -89°, 0.88
3: C1-C2-C4-C5 -31°; C8-C9-N10-N11 80°; C9-N10-N11-H27 -27°, 1.50
4: C1-C2-C4-C5 -110°; C8-C9-N10-N11 -68°; C9-N10-N11-H27 161°, 2.38
5: C1-C2-C4-C5 -20°; C8-C9-N10-N11 -70°; C9-N10-N11-H27 -23°, 3.11

### CCN1CCC(O)CC1

1: C1-C2-N3-C4 -68°; C5-C6-O7-H20 61°; C2 on N3 equatorial; O7 on C6 equatorial, 0.00
2: C1-C2-N3-C4 -69°; C5-C6-O7-H20 176°; C2 on N3 equatorial; O7 on C6 equatorial, 0.04
3: C1-C2-N3-C4 -68°; C5-C6-O7-H20 -57°; C2 on N3 equatorial; O7 on C6 equatorial, 0.05
4: C1-C2-N3-C4 169°; C5-C6-O7-H20 -58°; C2 on N3 equatorial; O7 on C6 axial, 0.34
5: C1-C2-N3-C4 -170°; C5-C6-O7-H20 -61°; C2 on N3 equatorial; O7 on C6 axial, 0.79

### CC(=O)Nc1cnc(C(F)(F)F)cn1

1: C1-C2-N4-C5 -178°; C2-N4-C5-C6 -1°; N7-C8-C9-F10 -179°, 0.00
2: C1-C2-N4-C5 0°; C2-N4-C5-C6 -177°; N7-C8-C9-F10 180°, 3.49
3: C1-C2-N4-C5 -4°; C2-N4-C5-C6 19°; N7-C8-C9-F10 179°, 4.83
4: C1-C2-N4-C5 180°; C2-N4-C5-C6 -152°; N7-C8-C9-F10 178°, 7.61

### CC(=O)O[C@H](CN)NC(=O)c1ccccc1

1: C1-C2-O4-C5 -172°; C2-O4-C5-C6 -88°; O4-C5-C6-N7 -67°; C5-C6-N7-H23 -170°; O4-C5-N8-C9 -79°, 0.00
2: C1-C2-O4-C5 179°; C2-O4-C5-C6 73°; O4-C5-C6-N7 55°; C5-C6-N7-H23 60°; O4-C5-N8-C9 -100°, 1.95
3: C1-C2-O4-C5 -170°; C2-O4-C5-C6 -92°; O4-C5-C6-N7 -170°; C5-C6-N7-H23 -70°; O4-C5-N8-C9 -78°, 2.27
4: C1-C2-O4-C5 -176°; C2-O4-C5-C6 -85°; O4-C5-C6-N7 175°; C5-C6-N7-H23 52°; O4-C5-N8-C9 -87°, 2.74

### C=CN1CC[C@H](N(C)C)C1

1: C1-C2-N3-C4 -160°; C5-C6-N7-C8 58°, 0.00
2: C1-C2-N3-C4 2°; C5-C6-N7-C8 -178°, 0.29
3: C1-C2-N3-C4 -146°; C5-C6-N7-C8 69°, 1.28
4: C1-C2-N3-C4 -144°; C5-C6-N7-C8 165°, 1.39
5: C1-C2-N3-C4 11°; C5-C6-N7-C8 -48°, 2.03

### CC(C)[C@H]1C(=O)NC(=O)[C@H]1c1ccncc1

1: C1-C2-C4-C5 -49°; C8-C10-C11-C12 -166°, 0.00
2: C1-C2-C4-C5 38°; C8-C10-C11-C12 -145°, 2.23
3: C1-C2-C4-C5 171°; C8-C10-C11-C12 23°, 2.27
4: C1-C2-C4-C5 172°; C8-C10-C11-C12 42°, 2.47